## Bonds broken and formed, calculated (isolated molecules, 298.15 K, bond dissociation enthalpies in kcal/mol, ±0.5 kcal/mol)

FC(F)(F)C=CC1CC1 + O -> OC=CC1CC1 + FC(F)F: ΔH 12.0 kcal/mol
  broken: C-C in FC(F)(F)C=CC1CC1 109.5, O-H in O 118.6
  formed: C-O in OC=CC1CC1 109.5, C-H in FC(F)F 106.6

FC1CC1C=CCCl + [H][H] -> F + ClCC=CC1CC1: ΔH -21.0 kcal/mol
  broken: F-C in FC1CC1C=CCCl 119.4, H-H in [H][H] 104.1
  formed: F-H in F 136.3, C-H in ClCC=CC1CC1 108.2

N#Cc1ccc(C=CC2CC2)cc1 + N -> N#CN + C(=CC1CC1)c1ccccc1: ΔH 11.9 kcal/mol
  broken: C-C in N#Cc1ccc(C=CC2CC2)cc1 134.6, N-H in N 107.2
  formed: C-N in N#CN 116.9, C-H in C(=CC1CC1)c1ccccc1 113.0

NC(=O)C=CC1CC1N + CCl -> CC=CC(N)=O + NC1CC1Cl: ΔH 1.9 kcal/mol
  broken: C-C in NC(=O)C=CC1CC1N 113.2, C-Cl in CCl 83.6
  formed: C-C in CC=CC(N)=O 102.4, C-Cl in NC1CC1Cl 92.5